Conformers, calculated (isolated molecules, atoms numbered as in the SMILES, hydrogens last, ±0.004 eV)

O=C(O)c1cc(-c2ccccc2)[nH]n1

conformer: shape, relative energy (eV)
1: O1-C2-O3-H15 180°; O1-C2-C4-C5 0°; C5-C6-C7-C8 -31°; hydrogen bond O3-H···N14 2.11 Å, 0.000
2: O1-C2-O3-H15 0°; O1-C2-C4-C5 0°; C5-C6-C7-C8 150°, 0.042
3: O1-C2-O3-H15 0°; O1-C2-C4-C5 -180°; C5-C6-C7-C8 -149°, 0.079

O=C(O)c1cc(-c2ccccc2)n[nH]1

1: O1-C2-O3-H15 0°; O1-C2-C4-C5 -180°; C5-C6-C7-C8 180°, 0.000
2: O1-C2-O3-H15 0°; O1-C2-C4-C5 1°; C5-C6-C7-C8 0°, 0.040
3: O1-C2-O3-H15 -180°; O1-C2-C4-C5 -179°; C5-C6-C7-C8 8°, 0.203

O=C(O)c1cc(C2CC2)[nH]n1

1: O1-C2-O3-H12 -180°; O1-C2-C4-C5 0°; C5-C6-C7-C8 125°; hydrogen bond O3-H···N11 2.10 Å, 0.000
2: O1-C2-O3-H12 0°; O1-C2-C4-C5 0°; C5-C6-C7-C8 30°, 0.047
3: O1-C2-O3-H12 0°; O1-C2-C4-C5 0°; C5-C6-C7-C8 125°, 0.049
4: O1-C2-O3-H12 0°; O1-C2-C4-C5 179°; C5-C6-C7-C8 -123°, 0.084
5: O1-C2-O3-H12 0°; O1-C2-C4-C5 -179°; C5-C6-C7-C8 34°, 0.086

O=C(O)c1cc(C2CCC2)n[nH]1

1: O1-C2-O3-H13 0°; O1-C2-C4-C5 -180°; C5-C6-C7-C8 -127°, 0.000
2: O1-C2-O3-H13 0°; O1-C2-C4-C5 -180°; C5-C6-C7-C8 -53°, 0.000
3: O1-C2-O3-H13 0°; O1-C2-C4-C5 -180°; C5-C6-C7-C8 -153°, 0.033
4: O1-C2-O3-H13 0°; O1-C2-C4-C5 0°; C5-C6-C7-C8 -53°, 0.039
5: O1-C2-O3-H13 0°; O1-C2-C4-C5 0°; C5-C6-C7-C8 -128°, 0.041

O=C(O)c1cc(F)n[nH]1

1: O1-C2-O3-H10 0°; O1-C2-C4-C5 -180°, 0.000
2: O1-C2-O3-H10 0°; O1-C2-C4-C5 0°, 0.041
3: O1-C2-O3-H10 180°; O1-C2-C4-C5 -180°, 0.216

O=C(O)c1cc(O)[nH]n1

1: O1-C2-O3-H10 -180°; O1-C2-C4-C5 0°; C5-C6-O7-H12 0°; hydrogen bond O3-H···N9 2.10 Å, 0.000
2: O1-C2-O3-H10 0°; O1-C2-C4-C5 0°; C5-C6-O7-H12 0°, 0.054
3: O1-C2-O3-H10 0°; O1-C2-C4-C5 179°; C5-C6-O7-H12 -1°, 0.098
4: O1-C2-O3-H10 -180°; O1-C2-C4-C5 1°; C5-C6-O7-H12 179°; hydrogen bond O3-H···N9 2.09 Å, 0.147
5: O1-C2-O3-H10 0°; O1-C2-C4-C5 -1°; C5-C6-O7-H12 -179°, 0.193